Electron affinities of radicals (computed, isolated molecules, 298.15 K, ±2 kJ/mol):

radical: anion; electron affinity (kJ/mol)
- CSc1cccc([N]CF)c1: CSc1cccc([N-]CF)c1; 217.8
- [C]#CCNC(=O)NCC=C: [C-]#CCNC(=O)NCC=C; 347.6
- C#CC[N]C(=O)NCC=C: C#CC[N-]C(=O)NCC=C; 263.0
- C#CCNC(=O)[N]CC=C: C#CCNC(=O)[N-]CC=C; 257.9
- [C]#CCCCC(Br)C(F)(F)F: [C-]#CCCCC(Br)C(F)(F)F; 319.8
- COOC1C[C](C(N)=O)CO1: COOC1C[C-](C(N)=O)CO1; 163.6
- COOC1CC(C([NH])=O)CO1: COOC1CC(C([NH-])=O)CO1; 304.4